A relaxed molecule: computed positions (Å); atoms in the order of the SMILES, hydrogens last

**CC(C)(C)/C=C/C=C/C#N**

C1: at (0.377, -2.435, -0.453)
C2: at (-0.519, -1.194, -0.517)
C3: at (-0.525, -0.641, -1.936)
C4: at (-1.944, -1.587, -0.114)
C5: at (-0.007, -0.197, 0.484)
C6: at (0.419, 1.050, 0.238)
C7: at (0.899, 1.923, 1.289)
C8: at (1.332, 3.176, 1.066)
C9: at (1.801, 4.012, 2.123)
N10: at (2.182, 4.703, 2.972)
H11: at (1.401, -2.191, -0.737)
H12: at (0.394, -2.854, 0.554)
H13: at (0.005, -3.202, -1.133)
H14: at (0.479, -0.367, -2.260)
H15: at (-1.165, 0.238, -2.017)
H16: at (-0.903, -1.397, -2.624)
H17: at (-2.611, -0.726, -0.153)
H18: at (-1.967, -1.992, 0.898)
H19: at (-2.328, -2.351, -0.792)
H20: at (0.017, -0.549, 1.514)
H21: at (0.418, 1.447, -0.770)
H22: at (0.904, 1.535, 2.300)
H23: at (1.344, 3.599, 0.071)

Bonds of each atom but hydrogen, with their lengths:
C1: C2 1.532, H11 1.090, H12 1.091, H13 1.090
C2: C1 1.532, C3 1.523, C4 1.532, C5 1.503
C3: C2 1.523, H14 1.090, H15 1.090, H16 1.090
C4: C2 1.532, H17 1.090, H18 1.090, H19 1.091
C5: C2 1.503, C6 1.341, H20 1.089
C6: C5 1.341, C7 1.448, H21 1.083
C7: C6 1.448, C8 1.344, H22 1.083
C8: C7 1.344, C9 1.427, H23 1.081
C9: C8 1.427, N10 1.159
N10: C9 1.159

Double bonds: C5=C6, C7=C8
Triple bond: C9#N10

Angles: C1–C2–C3 110°, C1–C2–C4 109°, C1–C2–C5 108°, C3–C2–C4 110°, C3–C2–C5 112°, C4–C2–C5 108°, C2–C5–C6 127°, C5–C6–C7 122°, C6–C7–C8 123°, C7–C8–C9 122°, C8–C9–N10 179°